Calculated conformers (isolated molecules, atoms numbered as in the SMILES, hydrogens last, ±0.4 kJ/mol)

**CN[C@H]1C[C@H](O[C@H](C=O)c2ccsc2)[C@H](Cc2cocn2)S1**

conformer: shape | energy above the lowest (kJ/mol)
1: C1-N2-C3-C4 178°; C4-C5-O6-C7 130°; C5-O6-C7-C8 -79°; O6-C7-C8-O9 4°; O6-C7-C10-C11 57° | 0.0
2: C1-N2-C3-C4 178°; C4-C5-O6-C7 95°; C5-O6-C7-C8 -172°; O6-C7-C8-O9 -4°; O6-C7-C10-C11 45° | 6.8
3: C1-N2-C3-C4 175°; C4-C5-O6-C7 151°; C5-O6-C7-C8 -75°; O6-C7-C8-O9 1°; O6-C7-C10-C11 -163° | 7.9
4: C1-N2-C3-C4 178°; C4-C5-O6-C7 158°; C5-O6-C7-C8 -76°; O6-C7-C8-O9 149°; O6-C7-C10-C11 20° | 9.1
5: C1-N2-C3-C4 87°; C4-C5-O6-C7 137°; C5-O6-C7-C8 -177°; O6-C7-C8-O9 145°; O6-C7-C10-C11 57° | 11.1

**CN[C@H]1C[C@H](O[C@H](C=O)c2ccsc2)[C@@H](Cc2cocn2)S1**

1: C1-N2-C3-C4 178°; C4-C5-O6-C7 91°; C5-O6-C7-C8 -166°; O6-C7-C8-O9 149°; O6-C7-C10-C11 -161° | 0.0
2: C1-N2-C3-C4 -179°; C4-C5-O6-C7 145°; C5-O6-C7-C8 -67°; O6-C7-C8-O9 -1°; O6-C7-C10-C11 -160° | 3.1
3: C1-N2-C3-C4 178°; C4-C5-O6-C7 170°; C5-O6-C7-C8 -149°; O6-C7-C8-O9 150°; O6-C7-C10-C11 33° | 9.3
4: C1-N2-C3-C4 66°; C4-C5-O6-C7 169°; C5-O6-C7-C8 -132°; O6-C7-C8-O9 154°; O6-C7-C10-C11 -178° | 12.2
5: C1-N2-C3-C4 -60°; C4-C5-O6-C7 65°; C5-O6-C7-C8 176°; O6-C7-C8-O9 -10°; O6-C7-C10-C11 54° | 14.4

**CN[C@H]1C[C@H](O[C@@H](C=O)c2ccsc2)[C@H](Cc2cocn2)S1**

1: C1-N2-C3-C4 178°; C4-C5-O6-C7 80°; C5-O6-C7-C8 71°; O6-C7-C8-O9 -148°; O6-C7-C10-C11 -179° | 0.0
2: C1-N2-C3-C4 176°; C4-C5-O6-C7 76°; C5-O6-C7-C8 145°; O6-C7-C8-O9 -137°; O6-C7-C10-C11 -42° | 2.7
3: C1-N2-C3-C4 178°; C4-C5-O6-C7 102°; C5-O6-C7-C8 164°; O6-C7-C8-O9 1°; O6-C7-C10-C11 -57° | 3.4
4: C1-N2-C3-C4 176°; C4-C5-O6-C7 66°; C5-O6-C7-C8 133°; O6-C7-C8-O9 -147°; O6-C7-C10-C11 162° | 4.7
5: C1-N2-C3-C4 -64°; C4-C5-O6-C7 72°; C5-O6-C7-C8 68°; O6-C7-C8-O9 5°; O6-C7-C10-C11 -52° | 13.6

**CN[C@H]1C[C@H](O[C@@H](C=O)c2ccsc2)[C@@H](Cc2cocn2)S1**

1: C1-N2-C3-C4 179°; C4-C5-O6-C7 72°; C5-O6-C7-C8 59°; O6-C7-C8-O9 -143°; O6-C7-C10-C11 174° | 0.0
2: C1-N2-C3-C4 -64°; C4-C5-O6-C7 170°; C5-O6-C7-C8 179°; O6-C7-C8-O9 5°; O6-C7-C10-C11 -52° | 5.0
3: C1-N2-C3-C4 178°; C4-C5-O6-C7 85°; C5-O6-C7-C8 162°; O6-C7-C8-O9 -150°; O6-C7-C10-C11 -46° | 5.3
4: C1-N2-C3-C4 -64°; C4-C5-O6-C7 169°; C5-O6-C7-C8 176°; O6-C7-C8-O9 -151°; O6-C7-C10-C11 -46° | 6.7
5: C1-N2-C3-C4 174°; C4-C5-O6-C7 171°; C5-O6-C7-C8 179°; O6-C7-C8-O9 -149°; O6-C7-C10-C11 -43° | 8.9

**Cc1cc2ccc3cncc(Oc4cn[nH]n4)c3c2cn1**

1: C10-C11-O12-C13 -95°; C11-O12-C13-C14 179° | 0.0
2: C10-C11-O12-C13 96°; C11-O12-C13-C14 -179° | 0.0
3: C10-C11-O12-C13 -97°; C11-O12-C13-C14 5° | 1.6
4: C10-C11-O12-C13 93°; C11-O12-C13-C14 -5° | 1.6

**C#CCS(=O)(=O)NCC(N)=O**

1: C2-C3-S4-O5 -175°; C3-S4-N7-C8 -67°; S4-N7-C8-C9 98°; N7-C8-C9-N10 -176°; C8-C9-N10-H18 14° | 0.0
2: C2-C3-S4-O5 59°; C3-S4-N7-C8 97°; S4-N7-C8-C9 93°; N7-C8-C9-N10 -66°; C8-C9-N10-H18 2°; hydrogen bond N10-H···O5 2.07 Å | 0.9
3: C2-C3-S4-O5 61°; C3-S4-N7-C8 -63°; S4-N7-C8-C9 -143°; N7-C8-C9-N10 17°; C8-C9-N10-H18 6° | 1.4

19
C#CCS(=O)(=O)NCC(N)=O conformer 1, 0.0 kJ/mol
C -1.6996 -1.8685 0.1482
C -1.5634 -0.7998 0.6858
C -1.4060 0.4822 1.3501
S 0.2775 0.8118 1.8906
O 0.2033 2.0344 2.6170
O 0.7914 -0.3873 2.4620
N 1.1670 1.1333 0.5632
C 1.4133 0.0923 -0.4119
C 0.4500 0.2014 -1.5870
N 0.5615 -0.7798 -2.5116
O -0.3132 1.1416 -1.6970
H -1.8325 -2.8143 -0.3154
H -1.6917 1.3088 0.7010
H -1.9949 0.5234 2.2663
H 0.8865 2.0122 0.1442
H 1.3308 -0.8786 0.0744
H 2.4321 0.1877 -0.7915
H 1.0840 -1.6129 -2.3183
H -0.0960 -0.7879 -3.2700

19
C#CCS(=O)(=O)NCC(N)=O conformer 2, 0.9 kJ/mol
C -1.9009 -2.4311 -0.7841
C -0.8485 -2.3941 -0.2011
C 0.4284 -2.3345 0.4883
S 0.9066 -0.6628 0.9029
O -0.1266 -0.1349 1.7423
O 2.2623 -0.7306 1.3375
N 0.8912 0.1298 -0.5080
C -0.2400 0.9410 -0.9480
C -0.1189 2.4134 -0.5615
N -0.1630 2.6636 0.7649
O 0.0035 3.2744 -1.4129
H -2.8320 -2.4724 -1.2930
H 0.3984 -2.8636 1.4407
H 1.2352 -2.7395 -0.1196
H 1.8142 0.4115 -0.8011
H -0.3025 0.8959 -2.0312
H -1.1442 0.5115 -0.5230
H -0.2333 1.9138 1.4327
H -0.0298 3.6086 1.0742

19
C#CCS(=O)(=O)NCC(N)=O conformer 3, 1.4 kJ/mol
C 3.2253 -0.5929 -0.8461
C 2.4534 -1.0130 -0.0228
C 1.4785 -1.4824 0.9451
S -0.1629 -1.6093 0.2290
O -0.1080 -2.5462 -0.8396
O -1.0567 -1.7589 1.3282
N -0.4615 -0.1561 -0.4530
C -0.5315 1.0298 0.3936
C -1.5925 2.0276 -0.0508
N -2.5317 1.5420 -0.8915
O -1.5616 3.1693 0.3601
H 3.9246 -0.2395 -1.5631
H 1.7087 -2.4828 1.3097
H 1.3989 -0.8091 1.7976
H 0.0707 -0.0480 -1.3065
H 0.4174 1.5627 0.4460
H -0.8075 0.7118 1.3987
H -2.5544 0.5635 -1.1107
H -3.3092 2.1316 -1.1239